Computed geometry (isolated molecules, Å, at the energy minimum)

**CC(=O)[C@H]1N[C@H](NC[C@@H]2CCC[C@H]3CNCC[C@@H]32)CCO1, C16H29N3O2**

50
CC(=O)[C@H]1N[C@H](NC[C@@H]2CCC[C@H]3CNCC[C@@H]32)CCO1
C 5.2381 -2.5279 -1.5305
C 4.2350 -1.4359 -1.2776
O 3.4543 -1.0526 -2.1191
C 4.2997 -0.7479 0.1045
N 3.1577 0.0774 0.4168
C 1.9337 -0.6765 0.6606
N 0.9050 0.2983 0.9429
C -0.4280 -0.2591 1.1114
C -1.4923 0.8293 1.2574
C -2.6790 0.2436 2.0414
C -3.9637 1.0052 1.7676
C -4.3800 0.7801 0.3132
C -3.1764 0.7273 -0.6476
C -3.5808 1.3075 -1.9977
N -2.4582 1.3166 -2.9196
C -1.4091 2.1947 -2.4178
C -0.8632 1.6219 -1.1218
C -1.9658 1.4727 -0.0724
C 2.2350 -1.6725 1.7754
C 3.4355 -2.5106 1.3847
O 4.5636 -1.6871 1.1162
H 6.2259 -2.2189 -1.1904
H 4.9728 -3.4119 -0.9515
H 5.2540 -2.7706 -2.5880
H 5.1829 -0.1037 0.0655
H 2.9852 0.7122 -0.3546
H 1.6059 -1.2336 -0.2300
H 1.1742 0.8215 1.7689
H -0.4969 -0.9200 1.9872
H -0.6513 -0.8819 0.2392
H -1.0485 1.6282 1.8619
H -2.8266 -0.8000 1.7416
H -2.4385 0.2275 3.1058
H -3.8024 2.0691 1.9579
H -4.7597 0.6849 2.4403
H -5.0624 1.5730 -0.0028
H -4.9369 -0.1564 0.2389
H -2.8812 -0.3138 -0.8154
H -3.9711 2.3249 -1.8207
H -4.3926 0.7153 -2.4240
H -2.7653 1.6273 -3.8312
H -1.7847 3.2157 -2.2370
H -0.6165 2.2585 -3.1628
H -0.0623 2.2520 -0.7356
H -0.4208 0.6503 -1.3452
H -2.3137 2.4860 0.1685
H 1.3759 -2.3208 1.9532
H 2.4572 -1.1198 2.6907
H 3.1922 -3.1159 0.5005
H 3.7438 -3.1836 2.1811

Rotational constants (GHz): 0.573, 0.145, 0.124

**CC(=O)[C@H]1N[C@H](NC[C@@H]2CCC[C@@H]3CNCC[C@H]23)CCO1, C16H29N3O2**

50
CC(=O)[C@H]1N[C@H](NC[C@@H]2CCC[C@@H]3CNCC[C@H]23)CCO1
C -6.0898 0.6836 1.3120
C -4.5877 0.7853 1.2659
O -3.8731 0.1933 2.0392
C -4.0307 1.7088 0.1666
N -2.6050 1.6704 0.0819
C -2.0911 0.4398 -0.5144
N -0.6666 0.6447 -0.6848
C 0.0559 -0.5554 -1.0864
C 1.5615 -0.3266 -1.1080
C 2.2728 -1.5672 -1.6486
C 3.7843 -1.3769 -1.7040
C 4.3349 -0.9657 -0.3438
C 3.6469 0.3006 0.1597
C 4.2158 0.8004 1.5122
N 3.3362 0.6269 2.6647
C 2.6813 -0.6718 2.6180
C 1.7595 -0.8591 1.3964
C 2.1300 0.1005 0.2546
C -2.7928 0.1448 -1.8335
C -4.2957 0.1861 -1.6095
O -4.7081 1.4316 -1.0592
H -6.5523 1.6588 1.1685
H -6.3921 0.2485 2.2592
H -6.4320 0.0508 0.4934
H -4.3339 2.7244 0.4254
H -2.2865 2.4431 -0.4929
H -2.3104 -0.3728 0.1921
H -0.3179 0.9586 0.2140
H -0.2608 -0.8284 -2.0945
H -0.1781 -1.4131 -0.4362
H 1.7524 0.4985 -1.8036
H 2.0401 -2.4309 -1.0187
H 1.8850 -1.7972 -2.6437
H 4.0194 -0.5946 -2.4322
H 4.2669 -2.2908 -2.0539
H 5.4117 -0.7926 -0.4060
H 4.1917 -1.7797 0.3740
H 3.8244 1.0759 -0.5935
H 4.4686 1.8583 1.4473
H 5.1449 0.2638 1.7248
H 2.6374 1.3588 2.6763
H 3.4766 -1.4205 2.6043
H 2.1236 -0.8225 3.5413
H 0.7218 -0.6809 1.6881
H 1.8080 -1.8967 1.0610
H 1.7071 1.0816 0.4973
H -2.5170 -0.8375 -2.2201
H -2.5006 0.9011 -2.5651
H -4.5934 -0.6349 -0.9431
H -4.8429 0.0768 -2.5423

Rotational constants (GHz): 0.627, 0.134, 0.119